Reaction enthalpies from bond strengths (computed, gas phase, 298.15 K, bond dissociation enthalpies in kcal/mol, ±0.5 kcal/mol)

O=CCC(=O)C=CCC(=O)O + O → O=C(O)CC=CC(=O)CO + C=O; broken C-C in O=CCC(=O)C=CCC(=O)O 76.4, O-H in O 118.6; formed C-O in O=C(O)CC=CC(=O)CO 90.0, C-H in C=O 88.1; ΔH 195.0 - 178.1 = 16.9 kcal/mol